Distorted molecules: calculated positions (Å) and forces (kcal/mol/Å, ±0.2); atoms in the order of the SMILES, hydrogens last

CO[C@@](O)(CC(=O)O)c1ccco1:

Energy above the relaxed shape: 10.4 kcal/mol

C1: at (-0.083, 0.398, 2.319); force (-26.8, 34.8, 34.7)
O2: at (-0.788, 0.592, 1.129); force (-0.8, -11.6, -15.5)
C3: at (-0.351, -0.289, 0.113); force (-56.6, 1.8, -19.5)
O4: at (-0.523, -1.639, 0.408); force (-7.1, -5.8, 10.1)
C5: at (-1.237, 0.117, -1.073); force (-30.8, -18.9, -7.9)
C6: at (-2.723, -0.135, -0.768); force (0.6, 40.4, -19.4)
O7: at (-3.181, -1.103, -0.234); force (-0.4, -14.3, 9.5)
O8: at (-3.545, 0.875, -1.233); force (21.5, -20.4, 11.3)
C9: at (1.028, -0.134, -0.259); force (89.2, 22.6, -3.8)
C10: at (2.121, -0.994, -0.313); force (-31.2, 42.3, -9.5)
C11: at (3.244, -0.163, -0.699); force (-30.8, -7.9, 12.9)
C12: at (2.773, 1.106, -0.780); force (30.6, 18.0, -11.3)
O13: at (1.472, 1.211, -0.534); force (-35.3, -52.4, 13.0)
H14: at (-0.162, -0.612, 2.661); force (1.1, -14.3, 5.5)
H15: at (0.934, 0.693, 2.194); force (21.0, 2.9, 1.4)
H16: at (-0.577, 1.089, 3.066); force (15.3, -19.6, -16.9)
H17: at (-1.483, -1.829, 0.414); force (10.4, 5.7, -1.2)
H18: at (-1.085, 1.136, -1.356); force (1.6, 14.8, 1.5)
H19: at (-1.036, -0.493, -1.966); force (4.9, -0.1, 8.6)
H20: at (-4.436, 0.612, -0.965); force (0.3, 0.2, -2.0)
H21: at (2.034, -2.054, -0.147); force (5.2, 1.4, -0.2)
H22: at (4.228, -0.500, -0.838); force (23.0, -3.4, -4.5)
H23: at (3.263, 2.057, -1.025); force (-4.8, -16.3, 3.3)

CO/C(CNC(C)=O)=N\CS:

Energy above the relaxed shape: 245.5 kcal/mol

C1: at (-2.921, 0.203, 0.262); force (-79.4, 24.1, -125.3)
O2: at (-1.990, -0.468, 0.949); force (-90.5, -12.9, 59.9)
C3: at (-0.895, -0.396, 0.430); force (323.9, -39.2, -2.5)
C4: at (-0.240, 0.759, -0.609); force (38.8, -338.2, -104.1)
N5: at (1.132, 0.371, -0.729); force (-135.3, 363.9, -273.1)
C6: at (1.781, 1.317, -1.904); force (-173.5, -56.1, 75.4)
C7: at (3.068, 1.047, -2.179); force (137.1, 108.2, 246.7)
O8: at (1.059, 2.071, -2.507); force (5.0, -4.1, 15.2)
N9: at (0.243, -1.072, 0.948); force (-96.8, -42.8, -21.2)
C10: at (-0.005, -2.311, 1.820); force (-309.6, 217.3, -33.1)
S11: at (-0.410, -1.541, 3.597); force (-13.5, -4.6, -16.9)
H12: at (-2.965, 1.251, 0.059); force (38.6, 34.7, 29.2)
H13: at (-3.848, 0.087, 0.733); force (-33.5, -23.2, 5.7)
H14: at (-2.918, -0.004, -0.938); force (-9.0, -19.5, 63.9)
H15: at (-0.568, 1.442, -0.145); force (-80.3, 248.3, 120.3)
H16: at (-0.769, 0.369, -1.517); force (3.7, 38.3, 6.3)
H17: at (1.516, -0.221, -0.295); force (157.2, -238.1, 181.4)
H18: at (3.369, 0.552, -2.875); force (62.6, -114.5, -206.8)
H19: at (3.658, 0.491, -1.313); force (-41.2, 12.7, -25.6)
H20: at (3.644, 2.011, -1.974); force (-14.0, -19.5, -30.9)
H21: at (-1.229, -2.968, 1.608); force (90.0, 44.0, 4.9)
H22: at (0.635, -2.924, 1.996); force (186.9, -158.6, 33.8)
H23: at (-1.656, -0.926, 3.371); force (32.7, -20.0, -3.3)

O=CCSCCC(=O)O:

Energy above the relaxed shape: 24.8 kcal/mol

O1: at (-0.977, -2.394, -0.188); force (-19.0, 28.4, -73.3)
C2: at (-1.355, -1.816, -1.247); force (13.3, -13.4, 98.8)
C3: at (-1.883, -0.388, -1.164); force (-28.6, -24.7, -39.9)
S4: at (-0.553, 0.576, -1.935); force (-25.9, 21.4, -18.8)
C5: at (0.745, 0.499, -0.747); force (25.7, -120.6, -33.9)
C6: at (0.340, 0.705, 0.614); force (55.0, 116.7, 64.4)
C7: at (1.573, 0.750, 1.573); force (24.9, -3.4, -27.7)
O8: at (2.738, 0.613, 1.212); force (-40.5, 4.1, 14.8)
O9: at (1.231, 1.002, 2.855); force (32.1, -5.7, 6.5)
H10: at (-1.269, -2.281, -2.231); force (1.0, -0.2, -2.0)
H11: at (-2.765, -0.373, -1.938); force (34.6, 11.0, 34.4)
H12: at (-2.210, -0.076, -0.146); force (8.3, -6.6, -20.6)
H13: at (1.093, -0.651, -0.769); force (-7.1, 53.1, -2.0)
H14: at (1.593, 1.032, -1.149); force (0.6, 11.8, 6.5)
H15: at (-0.308, 0.075, 1.087); force (-45.2, -44.6, 12.1)
H16: at (-0.060, 1.770, 0.745); force (2.4, -29.0, -2.6)
H17: at (2.100, 0.983, 3.353); force (-31.7, 1.7, -16.7)

C=CN(C)Cc1ccc(N)cc1:

Energy above the relaxed shape: 58.0 kcal/mol

C1: at (-3.105, -0.374, -2.900); force (-30.7, -24.5, -74.1)
C2: at (-2.672, -0.004, -1.717); force (8.4, 20.3, 1.5)
N3: at (-1.409, -0.235, -1.214); force (-51.4, 48.8, 32.6)
C4: at (-0.541, -1.072, -1.910); force (-12.8, -83.0, 56.6)
C5: at (-1.446, -0.243, 0.243); force (132.8, -109.3, -31.0)
C6: at (0.005, 0.037, 0.761); force (-43.2, -49.1, 34.9)
C7: at (0.605, 1.241, 0.409); force (-142.7, -49.2, -60.3)
C8: at (1.726, 1.508, 0.917); force (225.9, 115.5, 61.4)
C9: at (2.476, 0.742, 1.823); force (-54.0, -86.6, 40.9)
N10: at (3.739, 1.013, 2.308); force (33.0, 7.6, 35.6)
C11: at (1.839, -0.499, 2.279); force (6.1, 5.6, -26.2)
C12: at (0.615, -0.922, 1.701); force (72.5, 207.3, -64.3)
H13: at (-4.106, 0.024, -3.228); force (28.9, -15.3, 6.9)
H14: at (-2.553, -1.042, -3.648); force (-19.2, 25.6, 31.0)
H15: at (-3.343, 0.679, -1.177); force (15.0, -9.8, 6.0)
H16: at (-0.490, -0.846, -2.897); force (17.9, 32.7, -65.1)
H17: at (-0.978, -2.133, -1.994); force (11.8, 18.0, 11.7)
H18: at (0.391, -1.141, -1.350); force (2.9, 2.2, -13.0)
H19: at (-1.661, -1.290, 0.593); force (-4.9, 15.4, -2.3)
H20: at (-2.156, 0.356, 0.579); force (-66.7, 68.0, 33.3)
H21: at (0.127, 1.893, -0.329); force (1.4, -6.4, 9.4)
H22: at (2.310, 2.506, 0.660); force (-31.9, -42.5, 5.0)
H23: at (3.934, 1.995, 2.355); force (3.9, 9.4, -5.8)
H24: at (4.094, 0.605, 3.232); force (-32.6, 9.0, -48.0)
H25: at (2.358, -1.197, 2.967); force (-4.7, 16.7, -9.5)
H26: at (0.190, -1.756, 1.889); force (-65.6, -126.6, 32.5)

C[C@@H]1C(=O)N[C@@H]1C(=O)O:

Energy above the relaxed shape: 95.6 kcal/mol

C1: at (1.043, -0.599, -1.164); force (-68.2, -18.5, -38.8)
C2: at (1.063, 0.164, 0.115); force (0.9, 144.2, -237.3)
C3: at (1.112, -0.445, 1.259); force (-14.4, -206.9, 237.7)
O4: at (1.643, -1.466, 1.785); force (6.4, 61.4, -40.2)
N5: at (-0.045, 0.050, 1.712); force (-23.4, 17.6, 70.4)
C6: at (-0.295, 0.911, 0.543); force (47.2, -239.9, 38.2)
C7: at (-1.494, 0.466, -0.071); force (-76.5, -133.1, -9.3)
O8: at (-2.215, -0.554, 0.135); force (49.3, 63.1, 5.7)
O9: at (-1.677, 1.197, -1.085); force (-111.0, 5.3, -141.0)
H10: at (0.247, -1.352, -1.280); force (-3.8, 3.7, 19.8)
H11: at (0.836, -0.018, -2.074); force (11.3, 12.3, 13.7)
H12: at (1.870, -1.187, -1.350); force (51.8, -18.1, 0.0)
H13: at (1.793, 0.898, -0.109); force (24.6, 22.3, 8.8)
H14: at (-0.618, -0.370, 2.487); force (14.8, 22.8, -30.5)
H15: at (-0.391, 1.817, 0.678); force (4.7, 211.0, 34.6)
H16: at (-2.564, 0.665, -1.711); force (86.4, 52.9, 68.2)

C#Cc1cccc(CC=C)c1:

Energy above the relaxed shape: 15.2 kcal/mol

C1: at (-0.347, -1.722, 3.884); force (0.0, 0.2, -0.8)
C2: at (-0.448, -1.453, 2.712); force (0.1, -0.2, 0.9)
C3: at (-0.569, -1.137, 1.321); force (0.2, 0.2, -0.6)
C4: at (-1.741, -1.450, 0.626); force (-0.1, 0.0, 0.3)
C5: at (-1.842, -1.145, -0.724); force (-0.8, -0.4, -0.2)
C6: at (-0.785, -0.531, -1.386); force (0.3, 0.5, -0.2)
C7: at (0.391, -0.213, -0.707); force (-0.8, -0.1, -0.2)
C8: at (1.520, 0.484, -1.412); force (-6.7, 4.3, 3.8)
C9: at (1.439, 1.987, -1.373); force (-33.6, 62.8, 21.1)
C10: at (0.489, 2.829, -0.779); force (8.8, -252.2, -4.4)
C11: at (0.488, -0.518, 0.646); force (-0.4, -0.5, 1.0)
H12: at (-0.257, -1.960, 4.915); force (0.0, 0.1, 0.1)
H13: at (-2.556, -1.930, 1.148); force (0.3, 0.2, -0.2)
H14: at (-2.746, -1.389, -1.263); force (0.2, 0.1, 0.2)
H15: at (-0.871, -0.293, -2.438); force (0.0, 0.0, 0.0)
H16: at (1.553, 0.164, -2.457); force (-0.1, 1.1, 0.3)
H17: at (2.472, 0.175, -0.973); force (0.1, 1.1, 0.1)
H18: at (2.246, 2.505, -1.881); force (3.7, -3.3, -2.3)
H19: at (0.509, 3.779, -0.797); force (5.3, 151.6, -4.1)
H20: at (-0.336, 2.226, -0.257); force (23.4, 34.6, -14.9)
H21: at (1.391, -0.278, 1.191); force (0.2, 0.1, 0.1)

C#CC[C@@](O)(C#N)COC(C)=O:

Energy above the relaxed shape: 132.0 kcal/mol

C1: at (-0.734, 0.115, 3.697); force (142.2, 129.2, -214.4)
C2: at (-0.203, 0.802, 2.728); force (-77.3, -108.3, 153.5)
C3: at (0.636, 1.376, 1.779); force (-28.5, 108.4, -48.0)
C4: at (0.639, 0.748, 0.206); force (9.9, -92.1, 274.9)
O5: at (1.608, 1.476, -0.160); force (33.3, 27.1, -223.5)
C6: at (1.262, -0.694, 0.874); force (-27.9, 24.0, -72.0)
N7: at (1.646, -1.784, 0.787); force (8.3, -12.8, 13.9)
C8: at (-0.760, 0.504, -0.138); force (-28.2, 75.8, -18.7)
O9: at (-0.962, -0.687, -0.877); force (-50.3, 23.5, 43.7)
C10: at (-0.410, -0.726, -2.022); force (149.4, 118.8, -15.0)
C11: at (-0.581, -1.903, -2.720); force (-47.1, -149.9, -31.9)
O12: at (0.491, 0.167, -2.400); force (-82.0, -61.6, 31.4)
H13: at (-1.345, -0.176, 4.371); force (-85.8, -45.7, 97.5)
H14: at (0.208, 2.532, 1.598); force (20.2, -59.2, 7.1)
H15: at (1.657, 1.618, 2.139); force (-10.3, -18.6, -11.7)
H16: at (1.455, 1.221, -1.279); force (32.3, 28.4, 73.0)
H17: at (-1.484, 0.672, 0.720); force (26.4, -37.5, -16.2)
H18: at (-0.985, 1.492, -0.653); force (-4.5, -30.9, -16.2)
H19: at (-0.132, -2.923, -2.178); force (-10.1, 70.3, -29.4)
H20: at (-0.283, -1.815, -3.769); force (2.1, -5.6, 11.3)
H21: at (-1.673, -2.243, -2.650); force (27.8, 16.8, -9.4)

N#Cc1ccc(/C=C/c2cccc(S)c2)cc1:

Energy above the relaxed shape: 240.4 kcal/mol

N1: at (-2.577, -2.527, 6.085); force (-70.4, -100.9, 212.3)
C2: at (-2.281, -2.038, 5.162); force (20.8, 50.8, -92.3)
C3: at (-1.859, -1.657, 3.979); force (91.5, 63.3, -109.7)
C4: at (-1.524, -0.321, 3.659); force (-25.1, -4.5, 105.0)
C5: at (-0.874, -0.078, 2.526); force (-7.6, 148.9, 13.2)
C6: at (-0.626, -0.999, 1.580); force (18.5, 103.6, -102.7)
C7: at (-0.258, -0.611, 0.217); force (47.9, 48.7, -4.7)
C8: at (0.187, 0.610, -0.177); force (-47.6, 76.0, 45.8)
C9: at (0.679, 1.058, -1.491); force (34.3, -16.6, 29.5)
C10: at (1.058, 2.428, -1.708); force (82.3, -267.7, -388.6)
C11: at (1.416, 2.978, -3.083); force (-167.1, -521.8, 174.4)
C12: at (1.692, 1.824, -4.005); force (60.8, 134.0, -35.7)
C13: at (1.613, 0.533, -3.730); force (-48.3, -77.3, 91.8)
S14: at (1.667, -0.796, -4.889); force (53.1, 63.2, -49.1)
C15: at (1.100, 0.041, -2.296); force (62.0, 181.6, -132.1)
C16: at (-0.914, -2.225, 1.836); force (15.2, -65.1, -0.6)
C17: at (-1.242, -2.521, 3.097); force (-84.4, -124.6, 26.8)
H18: at (-1.600, 0.417, 4.542); force (-6.6, -17.7, -46.2)
H19: at (-0.834, 1.082, 2.433); force (19.2, -50.9, -15.7)
H20: at (0.105, -1.280, -0.510); force (-9.5, -44.1, -9.5)
H21: at (-0.014, 1.541, 0.485); force (9.1, -40.1, -15.7)
H22: at (0.878, 3.018, -1.157); force (-95.9, 314.4, 317.2)
H23: at (1.779, 3.691, -3.319); force (169.1, 383.0, -106.3)
H24: at (2.376, 2.202, -4.931); force (-49.7, -26.8, 36.7)
H25: at (2.433, 0.161, -5.880); force (-37.7, -54.5, 40.7)
H26: at (0.786, -0.834, -2.516); force (-48.6, -145.5, 9.5)
H27: at (-0.804, -2.909, 1.054); force (4.9, -33.7, -13.2)
H28: at (-1.474, -3.622, 3.164); force (9.8, 24.3, 19.1)